## Calculated conformers (isolated molecules, atoms numbered as in the SMILES, hydrogens last, ±0.4 kJ/mol)

### O=C(O)C/C=C/C(=O)C[SiH3]

conformer: shape | relative energy (kJ/mol)
- 1: O1-C2-O3-H11 0°; O1-C2-C4-C5 12°; C2-C4-C5-C6 132°; C5-C6-C7-O8 -177°; C6-C7-C9-Si10 -86° | 0.00
- 2: O1-C2-O3-H11 0°; O1-C2-C4-C5 -13°; C2-C4-C5-C6 -133°; C5-C6-C7-O8 -178°; C6-C7-C9-Si10 -86° | 0.51
- 3: O1-C2-O3-H11 0°; O1-C2-C4-C5 -12°; C2-C4-C5-C6 -133°; C5-C6-C7-O8 179°; C6-C7-C9-Si10 -179° | 2.15
- 4: O1-C2-O3-H11 0°; O1-C2-C4-C5 131°; C2-C4-C5-C6 -120°; C5-C6-C7-O8 176°; C6-C7-C9-Si10 86° | 3.26
- 5: O1-C2-O3-H11 0°; O1-C2-C4-C5 -9°; C2-C4-C5-C6 -128°; C5-C6-C7-O8 6°; C6-C7-C9-Si10 179° | 7.59

### O=C(O)C/C=C\C(=O)C[SiH3]

- 1: O1-C2-O3-H11 179°; O1-C2-C4-C5 -102°; C2-C4-C5-C6 -93°; C5-C6-C7-O8 26°; C6-C7-C9-Si10 -85°; hydrogen bond O3-H···O8 1.76 Å | 0.00
- 2: O1-C2-O3-H11 180°; O1-C2-C4-C5 -102°; C2-C4-C5-C6 -94°; C5-C6-C7-O8 26°; C6-C7-C9-Si10 82°; hydrogen bond O3-H···O8 1.76 Å | 0.24